Bond dissociation enthalpies, computed (gas phase, 298.15 K, some bonds left out, ±0.02 eV)

COOCCCCS:

bond,radicals formed,bond dissociation enthalpy (eV)
O-O,C[O] + [O]CCCCS,1.662
C-O,[CH3] + [O]OCCCCS,2.887
C-O,CO[O] + [CH2]CCCS,2.999
C-S,[CH2]CCCOOC + [SH],3.250
C-C,[CH2]CCOOC + [CH2]S,3.608
S-H,COOCCCC[S] + [H],3.760
C-C,[CH2]COOC + [CH2]CS,3.889
C-H,COOCCC[CH]S + [H],4.069
C-H,COOCC[CH]CS + [H],4.230
C-H,COOC[CH]CCS + [H],4.275

CSc1ccc(SC)s1:

bond,radicals formed,bond dissociation enthalpy (eV)
C-S,[CH3] + CSc1ccc([S])s1,2.575
C-S,C[S] + CSc1cc[c]s1,3.897
C-H,[CH2]Sc1ccc(SC)s1 + [H],4.095
C-H,CSc1[c]cc(SC)s1 + [H],5.020

CS(=O)(=O)c1cccc(C(N)=O)c1:

bond,radicals formed,bond dissociation enthalpy (eV)
C-S,[CH3] + NC(=O)c1cccc([S](=O)=O)c1,3.131
C-S,C[S](=O)=O + NC(=O)c1c[c]ccc1,3.606
C-N,CS(=O)(=O)c1cccc([C]=O)c1 + [NH2],4.320
C-C,CS(=O)(=O)c1c[c]ccc1 + N[C]=O,4.378
C-H,[CH2]S(=O)(=O)c1cccc(C(N)=O)c1 + [H],4.526
N-H,CS(=O)(=O)c1cccc(C([NH])=O)c1 + [H],4.834
C-H,CS(=O)(=O)c1cc[c]c(C(N)=O)c1 + [H],4.871
C-H,CS(=O)(=O)c1[c]c(C(N)=O)ccc1 + [H],4.893
C-H,CS(=O)(=O)c1c[c]cc(C(N)=O)c1 + [H],4.918
C-H,CS(=O)(=O)c1[c]ccc(C(N)=O)c1 + [H],4.971

C#Cc1cccnc1C(N)=O:

bond,radicals formed,bond dissociation enthalpy (eV)
C-C,C#Cc1[c]nccc1 + N[C]=O,4.179
C-N,C#Cc1cccnc1[C]=O + [NH2],4.452
C-H,C#Cc1cc[c]nc1C(N)=O + [H],4.697
C-H,C#Cc1c[c]cnc1C(N)=O + [H],4.936
C-H,C#Cc1[c]ccnc1C(N)=O + [H],4.937
N-H,C#Cc1cccnc1C([NH])=O + [H],5.030
C-H,[C]#Cc1cccnc1C(N)=O + [H],5.704
C-C,[C]#C + NC(=O)c1[c]cccn1,5.967

C[Si](C)(C)CC=C=Cc1ccncc1:

bond,radicals formed,bond dissociation enthalpy (eV)
C-C,[CH2][Si](C)(C)C + [CH]=C=Cc1ccncc1,3.187
C-Si,C[Si](C)C + [CH2]C=C=Cc1ccncc1,3.454
C-H,C[Si](C)(C)C[C]=C=Cc1ccncc1 + [H],3.461
C-H,C[Si](C)(C)CC=C=[C]c1ccncc1 + [H],3.708
C-H,C[Si](C)(C)[CH]C=C=Cc1ccncc1 + [H],3.758
C-Si,[CH3] + C[Si](C)CC=C=Cc1ccncc1,4.025
C-C,[CH]=C=CC[Si](C)(C)C + [c]1ccncc1,4.083
C-H,[CH2][Si](C)(C)CC=C=Cc1ccncc1 + [H],4.392
C-H,C[Si](C)(C)CC=C=Cc1c[c]ncc1 + [H],4.650
C-H,C[Si](C)(C)CC=C=Cc1[c]cncc1 + [H],4.915

CC(=O)CC(OC(C)=O)C(C)(C)C:

bond,radicals formed,bond dissociation enthalpy (eV)
C-C,[CH2]C(C)=O + CC(=O)O[CH]C(C)(C)C,3.602
C-C,C[C]=O + [CH2]C(OC(C)=O)C(C)(C)C,3.654
C-C,[CH3] + CC(=O)OC(C[C]=O)C(C)(C)C,3.735
C-C,CC(=O)C[CH]OC(C)=O + C[C](C)C,3.755
C-C,C[C](C)C(CC(C)=O)OC(C)=O + [CH3],3.786
C-O,CC(=O)C[CH]C(C)(C)C + CC([O])=O,3.915
C-C,CC(=O)CC(O[C]=O)C(C)(C)C + [CH3],4.071
C-H,CC(=O)[CH]C(OC(C)=O)C(C)(C)C + [H],4.099
C-H,[CH2]C(=O)CC(OC(C)=O)C(C)(C)C + [H],4.189
C-H,[CH2]C(=O)OC(CC(C)=O)C(C)(C)C + [H],4.295
C-H,CC(=O)C[C](OC(C)=O)C(C)(C)C + [H],4.316
C-O,CC(=O)CC([O])C(C)(C)C + C[C]=O,4.336
C-H,[CH2]C(C)(C)C(CC(C)=O)OC(C)=O + [H],4.461

COC(=O)C(O)C(C)O:

bond,radicals formed,bond dissociation enthalpy (eV)
C-C,COC(=O)[CH]O + C[CH]O,3.230
C-H,COC(=O)[C](O)C(C)O + [H],3.754
C-C,COC(=O)C(O)[CH]O + [CH3],3.807
C-O,[CH3] + CC(O)C(O)C([O])=O,3.955
C-O,COC(=O)[CH]C(C)O + [OH],3.979
C-C,CO[C]=O + CC(O)[CH]O,3.988
C-H,COC(=O)C(O)[C](C)O + [H],4.079
C-O,C[CH]C(O)C(=O)OC + [OH],4.250
C-H,[CH2]OC(=O)C(O)C(C)O + [H],4.350
C-O,C[O] + CC(O)C(O)[C]=O,4.459
C-H,[CH2]C(O)C(O)C(=O)OC + [H],4.468
O-H,COC(=O)C(O)C(C)[O] + [H],4.706
O-H,COC(=O)C([O])C(C)O + [H],4.787

CC(C)C1CC1(OCC(C)(C)C#N)C(=O)Nc1ccoc1:

bond,radicals formed,bond dissociation enthalpy (eV)
C-C,[CH2]OC1(C(=O)Nc2ccoc2)CC1C(C)C + C[C](C)C#N,3.506
C-C,C[C](C#N)COC1(C(=O)Nc2ccoc2)CC1C(C)C + [CH3],3.613
C-C,[CH3] + C[CH]C1CC1(OCC(C)(C)C#N)C(=O)Nc1ccoc1,3.790
C-N,CC(C)C1CC1([C]=O)OCC(C)(C)C#N + [NH]c1ccoc1,3.844
C-H,CC(C)C1CC1(O[CH]C(C)(C)C#N)C(=O)Nc1ccoc1 + [H],4.217
C-H,C[C](C)C1CC1(OCC(C)(C)C#N)C(=O)Nc1ccoc1 + [H],4.218
N-H,CC(C)C1CC1(OCC(C)(C)C#N)C(=O)[N]c1ccoc1 + [H],4.227
C-O,CC(C)C1C[C]1C(=O)Nc1ccoc1 + CC(C)(C#N)C[O],4.240
C-C,C[CH]C + CC(C)(C#N)COC1(C(=O)Nc2ccoc2)[CH]C1,4.310
C-C,CC(C)C1C[C]1OCC(C)(C)C#N + O=[C]Nc1ccoc1,4.330
C-H,[CH2]C(C)C1CC1(OCC(C)(C)C#N)C(=O)Nc1ccoc1 + [H],4.424
C-H,[CH2]C(C)(C#N)COC1(C(=O)Nc2ccoc2)CC1C(C)C + [H],4.495
C-H,CC(C)[C]1CC1(OCC(C)(C)C#N)C(=O)Nc1ccoc1 + [H],4.604
C-H,CC(C)C1[CH]C1(OCC(C)(C)C#N)C(=O)Nc1ccoc1 + [H],4.753
C-H,CC(C)C1CC1(OCC(C)(C)C#N)C(=O)Nc1c[c]oc1 + [H],5.187
C-C,C[C](C)COC1(C(=O)Nc2ccoc2)CC1C(C)C + [C]#N,5.245
C-N,CC(C)C1CC1(OCC(C)(C)C#N)C([NH])=O + [c]1ccoc1,5.260
C-H,CC(C)C1CC1(OCC(C)(C)C#N)C(=O)Nc1[c]occ1 + [H],5.270
C-H,CC(C)C1CC1(OCC(C)(C)C#N)C(=O)Nc1[c]coc1 + [H],5.271